## Computed conformers (isolated molecules, atoms numbered as in the SMILES, hydrogens last, machine-learned potential, ±0.1 kcal/mol)

### C[C@@]1(S(C)(=O)=O)CCC[C@@H](C#N)[C@H]1N

{"conformer": "1", "shape": "C1-C2-S3-C4 -47°; C10-C13-N14-H29 -70°; C1 on C2 axial; S3 on C2 equatorial; C11 on C10 axial; N14 on C13 equatorial", "energy_above_the_lowest_kcal_per_mol": 0.00}
{"conformer": "2", "shape": "C1-C2-S3-C4 60°; C10-C13-N14-H29 63°; C1 on C2 axial; S3 on C2 equatorial; C11 on C10 axial; N14 on C13 equatorial; hydrogen bond N14-H···O5 2.20 Å", "energy_above_the_lowest_kcal_per_mol": 0.68}
{"conformer": "3", "shape": "C1-C2-S3-C4 -177°; C10-C13-N14-H29 58°; C1 on C2 axial; S3 on C2 equatorial; C11 on C10 axial; N14 on C13 equatorial; hydrogen bond N14-H···O6 2.16 Å", "energy_above_the_lowest_kcal_per_mol": 1.74}
{"conformer": "4", "shape": "C1-C2-S3-C4 60°; C10-C13-N14-H29 -177°; C1 on C2 axial; S3 on C2 equatorial; C11 on C10 axial; N14 on C13 equatorial; hydrogen bond N14-H···O5 2.13 Å", "energy_above_the_lowest_kcal_per_mol": 1.79}
{"conformer": "5", "shape": "C1-C2-S3-C4 -51°; C10-C13-N14-H29 -51°; C1 on C2 equatorial; S3 on C2 axial; C11 on C10 equatorial; N14 on C13 axial", "energy_above_the_lowest_kcal_per_mol": 1.99}

### C[C@@]1(S(C)(=O)=O)CCC[C@H](C#N)[C@@H]1N

{"conformer": "1", "shape": "C1-C2-S3-C4 156°; C10-C13-N14-H29 155°; C1 on C2 axial; S3 on C2 equatorial; C11 on C10 equatorial; N14 on C13 axial", "energy_above_the_lowest_kcal_per_mol": 0.00}
{"conformer": "2", "shape": "C1-C2-S3-C4 -67°; C10-C13-N14-H29 -166°; C1 on C2 axial; S3 on C2 equatorial; C11 on C10 equatorial; N14 on C13 axial; hydrogen bond N14-H···O5 2.04 Å", "energy_above_the_lowest_kcal_per_mol": 0.73}
{"conformer": "3", "shape": "C1-C2-S3-C4 52°; C10-C13-N14-H29 70°; C1 on C2 axial; S3 on C2 equatorial; C11 on C10 equatorial; N14 on C13 axial; hydrogen bond N14-H···O5 2.15 Å", "energy_above_the_lowest_kcal_per_mol": 1.01}
{"conformer": "4", "shape": "C1-C2-S3-C4 168°; C10-C13-N14-H29 -44°; C1 on C2 axial; S3 on C2 equatorial; C11 on C10 equatorial; N14 on C13 axial", "energy_above_the_lowest_kcal_per_mol": 1.47}
{"conformer": "5", "shape": "C1-C2-S3-C4 44°; C10-C13-N14-H29 -88°; C1 on C2 axial; S3 on C2 equatorial; C11 on C10 equatorial; N14 on C13 axial", "energy_above_the_lowest_kcal_per_mol": 2.55}

### C[C@@]1(S(C)(=O)=O)CCC[C@H](C#N)[C@H]1N

{"conformer": "1", "shape": "C1-C2-S3-C4 -50°; C10-C13-N14-H29 -71°; C1 on C2 axial; S3 on C2 equatorial; C11 on C10 equatorial; N14 on C13 equatorial", "energy_above_the_lowest_kcal_per_mol": 0.00}
{"conformer": "2", "shape": "C1-C2-S3-C4 63°; C10-C13-N14-H29 -63°; C1 on C2 axial; S3 on C2 equatorial; C11 on C10 equatorial; N14 on C13 equatorial; hydrogen bond N14-H···O5 2.14 Å", "energy_above_the_lowest_kcal_per_mol": 0.14}
{"conformer": "3", "shape": "C1-C2-S3-C4 -174°; C10-C13-N14-H29 -66°; C1 on C2 axial; S3 on C2 equatorial; C11 on C10 equatorial; N14 on C13 equatorial; hydrogen bond N14-H···O5 2.11 Å", "energy_above_the_lowest_kcal_per_mol": 0.52}
{"conformer": "4", "shape": "C1-C2-S3-C4 -177°; C10-C13-N14-H29 173°; C1 on C2 axial; S3 on C2 equatorial; C11 on C10 equatorial; N14 on C13 equatorial; hydrogen bond N14-H···O6 2.15 Å", "energy_above_the_lowest_kcal_per_mol": 2.77}
{"conformer": "5", "shape": "C1-C2-S3-C4 -160°; C10-C13-N14-H29 -43°; C1 on C2 axial; S3 on C2 equatorial; C11 on C10 equatorial; N14 on C13 equatorial", "energy_above_the_lowest_kcal_per_mol": 2.94}